**Calculated enthalpies of homolysis of O=C(O)c1[nH]ccc1Cc1c[nH]nn1 (isolated molecules, 298.15 K, machine-learned potential, ±2 kJ/mol)**

bond: radicals formed; enthalpy of homolysis (kJ/mol)
C-H: O=C(O)c1[nH]ccc1Cc1[c][nH]nn1 + [H]; 512
C-H: O=C(O)c1[nH][c]cc1Cc1c[nH]nn1 + [H]; 501
C-C: O=[C]O + [c]1[nH]ccc1Cc1c[nH]nn1; 499
C-H: O=C(O)c1[nH]c[c]c1Cc1c[nH]nn1 + [H]; 499
O-H: [O]C(=O)c1[nH]ccc1Cc1c[nH]nn1 + [H]; 463
C-O: O=[C]c1[nH]ccc1Cc1c[nH]nn1 + [OH]; 457
N-H: O=C(O)c1[nH]ccc1CC1=C[N]N=N1 + [H]; 437
C-C: O=C(O)c1[c]cc[nH]1 + [CH2]c1c[nH]nn1; 425
N-H: O=C(O)C1=C(Cc2c[nH]nn2)C=C[N]1 + [H]; 417
C-C: [CH2]c1cc[nH]c1C(=O)O + [c]1c[nH]nn1; 417
C-H: O=C(O)c1[nH]ccc1[CH]c1c[nH]nn1 + [H]; 341